**Calculated bond dissociation enthalpies (gas phase, 298.15 K, ±2 kJ/mol)**

COC(=O)C(O)C#N:

bond	radicals formed	bond dissociation enthalpy (kJ/mol)
O-H	COC(=O)C([O])C#N + hydrogen atom, [H]	469.8
C-O	methoxy radical, C[O] + N#CC(O)[C]=O	432.9
C-H	[CH2]OC(=O)C(O)C#N + hydrogen atom, [H]	421.9
C-C	COC(=O)[CH]O + [C]#N	412.2
C-O	methyl radical, [CH3] + N#CC(O)C([O])=O	391.0
C-O	COC(=O)[CH]C#N + hydroxyl radical, [OH]	345.3
C-H	COC(=O)[C](O)C#N + hydrogen atom, [H]	330.0
C-C	CO[C]=O + N#C[CH]O	326.8

CC(=O)NCCCCS:

bond	radicals formed	bond dissociation enthalpy (kJ/mol)
N-H	CC(=O)[N]CCCCS + hydrogen atom, [H]	445.8
C-H	[CH2]C(=O)NCCCCS + hydrogen atom, [H]	413.5
C-H	CC(=O)NC[CH]CCS + hydrogen atom, [H]	408.2
C-H	CC(=O)NCC[CH]CS + hydrogen atom, [H]	403.5
C-N	acetyl radical, C[C]=O + [NH]CCCCS	401.0
C-N	CC([NH])=O + [CH2]CCCS	399.5
C-H	CC(=O)NCCC[CH]S + hydrogen atom, [H]	391.6
C-H	CC(=O)N[CH]CCCS + hydrogen atom, [H]	381.0
C-C	[CH2]CNC(C)=O + [CH2]CS	371.4
C-C	methyl radical, [CH3] + O=[C]NCCCCS	365.1
S-H	CC(=O)NCCCC[S] + hydrogen atom, [H]	357.4
C-C	[CH2]CCNC(C)=O + [CH2]S	346.9
C-C	[CH2]NC(C)=O + [CH2]CCS	346.7
C-S	[CH2]CCCNC(C)=O + sulfanyl radical, [SH]	311.3

CCc1cnc(C(C)(C)C)nc1:

bond	radicals formed	bond dissociation enthalpy (kJ/mol)
C-H	CCc1[c]nc(C(C)(C)C)nc1 + hydrogen atom, [H]	439.5
C-C	ethyl radical, [CH2]C + CC(C)(C)c1nc[c]cn1	436.7
C-H	[CH2]C(C)(C)c1ncc(CC)cn1 + hydrogen atom, [H]	428.9
C-H	[CH2]Cc1cnc(C(C)(C)C)nc1 + hydrogen atom, [H]	426.2
C-C	CCc1cn[c]nc1 + tert-butyl radical, C[C](C)C	413.4
C-H	C[CH]c1cnc(C(C)(C)C)nc1 + hydrogen atom, [H]	368.0
C-C	methyl radical, [CH3] + [CH2]c1cnc(C(C)(C)C)nc1	328.3
C-C	CCc1cnc([C](C)C)nc1 + methyl radical, [CH3]	316.4